# Reaction enthalpies from bond strengths (calculated, gas phase, 298.15 K, bond dissociation enthalpies in kcal/mol, machine-learned potential, ±0.5 kcal/mol)

O=CCOS(=O)(=O)O + C → CC=O + COS(=O)(=O)O
Broken: C-C in O=CCOS(=O)(=O)O 85.6, C-H in C 104.7
Formed: C-C in CC=O 84.4, C-H in COS(=O)(=O)O 101.7
ΔH = 190.3 - 186.1 = 4.2 kcal/mol